Enthalpies of homolysis, calculated (isolated molecules, 298.15 K, ±0.5 kcal/mol):

CC(=O)CNc1cccc(CN)c1

{"bond": "C-H", "radicals_formed": "CC(=O)CNc1cc[c]c(CN)c1 + [H]", "enthalpy_of_homolysis_kcal_per_mol": 113.6}
{"bond": "C-H", "radicals_formed": "CC(=O)CNc1[c]ccc(CN)c1 + [H]", "enthalpy_of_homolysis_kcal_per_mol": 112.8}
{"bond": "C-H", "radicals_formed": "CC(=O)CNc1[c]c(CN)ccc1 + [H]", "enthalpy_of_homolysis_kcal_per_mol": 112.4}
{"bond": "C-H", "radicals_formed": "CC(=O)CNc1c[c]cc(CN)c1 + [H]", "enthalpy_of_homolysis_kcal_per_mol": 112.3}
{"bond": "C-N", "radicals_formed": "CC(=O)C[NH] + NCc1c[c]ccc1", "enthalpy_of_homolysis_kcal_per_mol": 101.3}
{"bond": "N-H", "radicals_formed": "CC(=O)CNc1cccc(C[NH])c1 + [H]", "enthalpy_of_homolysis_kcal_per_mol": 100.0}
{"bond": "C-H", "radicals_formed": "[CH2]C(=O)CNc1cccc(CN)c1 + [H]", "enthalpy_of_homolysis_kcal_per_mol": 96.1}
{"bond": "C-C", "radicals_formed": "CC(=O)CNc1c[c]ccc1 + [CH2]N", "enthalpy_of_homolysis_kcal_per_mol": 94.9}
{"bond": "N-H", "radicals_formed": "CC(=O)C[N]c1cccc(CN)c1 + [H]", "enthalpy_of_homolysis_kcal_per_mol": 90.4}
{"bond": "C-C", "radicals_formed": "[CH3] + NCc1cccc(NC[C]=O)c1", "enthalpy_of_homolysis_kcal_per_mol": 86.8}
{"bond": "C-H", "radicals_formed": "CC(=O)CNc1cccc([CH]N)c1 + [H]", "enthalpy_of_homolysis_kcal_per_mol": 80.5}
{"bond": "C-H", "radicals_formed": "CC(=O)[CH]Nc1cccc(CN)c1 + [H]", "enthalpy_of_homolysis_kcal_per_mol": 75.6}
{"bond": "C-C", "radicals_formed": "C[C]=O + [CH2]Nc1cccc(CN)c1", "enthalpy_of_homolysis_kcal_per_mol": 75.5}
{"bond": "C-N", "radicals_formed": "[CH2]c1cccc(NCC(C)=O)c1 + [NH2]", "enthalpy_of_homolysis_kcal_per_mol": 73.0}
{"bond": "C-N", "radicals_formed": "[CH2]C(C)=O + [NH]c1cccc(CN)c1", "enthalpy_of_homolysis_kcal_per_mol": 68.2}

CSCC(O)CC(C)C

{"bond": "O-H", "radicals_formed": "CSCC([O])CC(C)C + [H]", "enthalpy_of_homolysis_kcal_per_mol": 108.2}
{"bond": "C-H", "radicals_formed": "[CH2]C(C)CC(O)CSC + [H]", "enthalpy_of_homolysis_kcal_per_mol": 102.9}
{"bond": "C-H", "radicals_formed": "CSCC(O)[CH]C(C)C + [H]", "enthalpy_of_homolysis_kcal_per_mol": 100.9}
{"bond": "C-H", "radicals_formed": "CSCC(O)C[C](C)C + [H]", "enthalpy_of_homolysis_kcal_per_mol": 97.3}
{"bond": "C-O", "radicals_formed": "CSC[CH]CC(C)C + [OH]", "enthalpy_of_homolysis_kcal_per_mol": 96.5}
{"bond": "C-H", "radicals_formed": "CS[CH]C(O)CC(C)C + [H]", "enthalpy_of_homolysis_kcal_per_mol": 95.7}
{"bond": "C-H", "radicals_formed": "[CH2]SCC(O)CC(C)C + [H]", "enthalpy_of_homolysis_kcal_per_mol": 94.0}
{"bond": "C-H", "radicals_formed": "CSC[C](O)CC(C)C + [H]", "enthalpy_of_homolysis_kcal_per_mol": 93.0}
{"bond": "C-C", "radicals_formed": "[CH2]C(O)CSC + C[CH]C", "enthalpy_of_homolysis_kcal_per_mol": 88.7}
{"bond": "C-C", "radicals_formed": "C[CH]CC(O)CSC + [CH3]", "enthalpy_of_homolysis_kcal_per_mol": 88.5}
{"bond": "C-C", "radicals_formed": "CSC[CH]O + [CH2]C(C)C", "enthalpy_of_homolysis_kcal_per_mol": 85.4}
{"bond": "C-C", "radicals_formed": "[CH2]SC + CC(C)C[CH]O", "enthalpy_of_homolysis_kcal_per_mol": 81.0}
{"bond": "C-S", "radicals_formed": "C[S] + [CH2]C(O)CC(C)C", "enthalpy_of_homolysis_kcal_per_mol": 75.7}
{"bond": "C-S", "radicals_formed": "[CH3] + CC(C)CC(O)C[S]", "enthalpy_of_homolysis_kcal_per_mol": 73.9}